**Heats of reaction (calculated, gas phase, 298.15 K, ±0.6 kcal/mol)**

reaction,ΔH (kcal/mol)
CC(=O)C1CCCC1O + ClCl = O=C(CCl)C1CCCC1O + Cl,-24.9
CC(=O)C1CCCC1S + NO = CC(=NO)C1CCCC1S + O,-10.4
CC(C)C1CCCC1F + C = CC + CCC1CCCC1F,4.2
CC1CCCC1Br + ClCl = CC1CCC(Cl)C1Br + Cl,-30.8